# Bonds broken and formed (computed, gas phase, 298.15 K, bond dissociation enthalpies in kcal/mol, ±0.5 kcal/mol)

FCN1CCCO1 + C → CN1CCCO1 + CF: ΔH 11.0 kcal/mol
  broken: N-C in FCN1CCCO1 72.4, C-H in C 104.7
  formed: N-C in CN1CCCO1 65.1, C-H in CF 101.0